Geometry and vibrations, calculated (isolated molecules, Å, at the energy minimum)

C[C@@H](NCc1cncnc1)[C@H]1C[C@H](C(=O)O)CCNN1, C13H21N5O2:

41
C[C@@H](NCc1cncnc1)[C@H]1C[C@H](C(=O)O)CCNN1
H 0.5726 3.4812 2.6541
O -0.8217 1.8460 4.4283
C -1.0749 2.6998 1.5384
C 0.3857 2.6365 1.9930
C 0.3476 0.7036 -4.7704
H 2.2858 -1.9968 0.6515
N -0.9126 0.6512 -4.3324
H 1.0561 2.7527 1.1401
O -0.2565 -0.2942 4.1076
N -0.7917 -1.9456 -0.7731
H 0.5911 1.5193 -5.4377
H 1.8093 -1.8360 -3.4049
H -0.8756 -0.3703 4.8447
C -0.6049 -2.4061 -2.1443
H -2.2172 -0.4098 -3.1458
H -1.1417 3.3185 0.6332
H 1.7100 1.5349 3.2312
H -2.5992 1.4528 1.0567
H -1.5276 -2.8962 -2.4561
H 0.8730 -2.9323 1.1810
C 0.3869 -1.3278 -0.1696
C -1.1970 -0.3590 -3.5119
H -1.6823 3.1687 2.3108
C 1.3277 -2.4092 0.3399
C 1.0137 -1.1412 -3.6522
H 1.5346 -0.6322 2.3125
H -0.4370 1.2196 -0.2837
C -0.2591 -1.3123 -3.1244
H 0.1772 -3.1662 -2.1642
H -0.7311 -0.9685 1.6140
N -1.6317 1.3701 1.3372
N 1.3345 -0.1387 -4.4754
C 1.0799 0.1770 1.7421
H 0.9330 -0.7059 -0.9006
H 1.8421 0.5405 1.0443
H 1.5242 -3.1416 -0.4419
C -0.0911 -0.3931 0.9434
H -1.5318 -1.2525 -0.7547
C 0.7725 1.3357 2.7000
N -0.9695 0.6074 0.3317
C -0.2031 1.0202 3.8077

Frequencies (harmonic, cm-1): 14, 16, 30, 59, 68, 89, 114, 132, 154, 174, 212, 222, 257, 284, 296, 324, 339, 353, 369, 392, 407, 412, 462, 488, 504, 511, 558, 584, 623, 639, 657, 666, 746, 751, 780, 799, 813, 824, 858, 874, 892, 910, 931, 939, 956, 969, 996, 1001, 1014, 1039, 1064, 1087, 1090, 1104, 1115, 1127, 1146, 1154, 1172, 1185, 1188, 1196, 1213, 1223, 1238, 1258, 1259, 1265, 1293, 1310, 1321, 1330, 1363, 1366, 1374, 1377, 1382, 1394, 1398, 1409, 1416, 1423, 1444, 1470, 1480, 1484, 1491, 1499, 1501, 1504, 1509, 1513, 1524, 1608, 1631, 1807, 2913, 2966, 3009, 3019, 3042, 3050, 3053, 3074, 3094, 3095, 3099, 3109, 3118, 3126, 3150, 3152, 3192, 3425, 3498, 3525, 3769
Zero-point energy: 221.1 kcal/mol
Entropy at 298.15 K (vibrations below 60 cm^-1 counted as 60): 582.5 J/(mol K)
Rotational constants (GHz): 0.662, 0.182, 0.163

CO[C@@H]1CO[C@@H](P(C)C)[C@@H]1C, C8H17O2P:

28
CO[C@@H]1CO[C@@H](P(C)C)[C@@H]1C
C 0.3289 0.3856 -0.5836
H 1.1418 -0.6416 1.1164
C 0.5670 -0.8931 0.2195
H -1.1007 0.4695 2.0187
C 1.9364 2.1057 0.9655
H 1.4062 -2.8764 0.0810
O -1.5446 -1.8241 -0.3783
H -2.6290 -3.1426 0.7901
H 1.7517 3.7218 -1.6099
H 0.7457 2.6402 -2.5720
H 0.0181 0.1147 -1.6000
C -0.8482 -1.2143 0.6894
C -1.3763 0.1775 1.0003
C 1.0339 2.9042 -1.5550
H 2.3363 1.3464 1.6361
P 1.8271 1.4582 -0.7497
H -3.2182 -2.8410 -0.8595
H 2.2501 -1.6592 -0.8806
C -2.7764 -2.3802 0.0190
H 2.6271 2.9484 0.9725
H 0.1518 3.2280 -1.0043
H 0.9611 2.4356 1.3229
H 0.6856 -2.2871 -1.4169
H -0.8619 -1.8699 1.5674
H -3.4645 -1.6229 0.4038
C 1.2696 -1.9962 -0.5468
O -0.7612 1.0580 0.0618
H -2.4572 0.2548 0.8920

Frequencies (harmonic, cm-1): 38, 64, 80, 122, 151, 182, 193, 202, 207, 209, 224, 228, 275, 317, 350, 389, 434, 552, 590, 690, 729, 754, 768, 833, 867, 886, 901, 926, 947, 962, 971, 990, 1043, 1087, 1110, 1146, 1153, 1187, 1189, 1208, 1253, 1259, 1296, 1307, 1318, 1329, 1356, 1372, 1383, 1398, 1417, 1465, 1473, 1477, 1483, 1486, 1500, 1503, 1510, 1513, 1519, 2996, 2999, 3005, 3018, 3031, 3034, 3035, 3044, 3058, 3096, 3116, 3123, 3124, 3126, 3130, 3137, 3141
Zero-point energy: 152.9 kcal/mol
Entropy at 298.15 K (vibrations below 60 cm^-1 counted as 60): 481.7 J/(mol K)
Rotational constants (GHz): 1.793, 0.579, 0.529

CO[C@@H]1CO[C@@H](P(C)C)[C@H]1C, C8H17O2P:

28
CO[C@@H]1CO[C@@H](P(C)C)[C@H]1C
P -1.5857 1.5081 0.7392
C 0.1265 -1.5767 -1.1010
C -2.5771 0.2029 1.5697
H -0.0840 -2.5477 -0.6525
O 2.0907 -0.3597 -1.6535
H -0.0844 1.1672 -1.0781
C 0.9100 0.0627 0.4561
H 2.0711 -1.7142 -0.1033
H 0.2018 -1.6836 -2.1833
H -3.5193 0.6556 1.8790
H -3.6368 2.3696 -0.2173
C -0.3726 0.5134 -0.2428
H -2.2831 2.5902 -1.3235
O -0.9405 -0.6903 -0.7605
H 3.9927 -0.8679 -1.0162
H -2.7790 -0.6282 0.8960
H -3.0428 0.9910 -1.1695
H -2.0742 -0.1640 2.4611
H 1.6207 -0.9734 2.2132
C 3.4174 0.0035 -1.3437
H 3.8585 0.4026 -2.2523
H 1.6064 0.8957 0.5488
H 3.4645 0.7666 -0.5627
H -0.0249 -1.4084 1.7444
C -2.7495 1.8913 -0.6304
C 0.6837 -0.5827 1.8159
H 0.2915 0.1400 2.5305
C 1.4184 -0.9637 -0.5634

Frequencies (harmonic, cm-1): 45, 71, 82, 108, 150, 177, 182, 201, 222, 236, 243, 262, 275, 281, 376, 410, 442, 493, 669, 693, 726, 759, 769, 840, 857, 886, 904, 921, 948, 973, 976, 994, 1042, 1089, 1105, 1120, 1140, 1167, 1186, 1224, 1232, 1272, 1300, 1311, 1320, 1326, 1338, 1356, 1373, 1408, 1414, 1464, 1473, 1478, 1481, 1488, 1502, 1505, 1512, 1516, 1518, 2971, 2999, 3009, 3033, 3035, 3041, 3050, 3058, 3084, 3100, 3110, 3118, 3124, 3126, 3127, 3140, 3145
Zero-point energy: 153.1 kcal/mol
Entropy at 298.15 K (vibrations below 60 cm^-1 counted as 60): 479.4 J/(mol K)
Rotational constants (GHz): 1.712, 0.577, 0.549

CO[C@@H]1CO[C@H](P(C)C)[C@@H]1C, C8H17O2P:

28
CO[C@@H]1CO[C@H](P(C)C)[C@@H]1C
H 1.2676 -0.4760 1.3581
H 1.2714 -1.2281 -4.1327
O -1.3733 0.5353 2.4533
H 1.5695 -2.2027 -0.9773
H -1.5933 1.8665 3.9549
H -2.5003 2.2725 2.4803
H -0.1158 1.9641 0.1190
H -0.9554 0.5665 -1.5726
C -0.1911 0.0890 -0.9401
H 2.0685 0.9254 0.6355
C -1.3990 -1.0631 0.6793
C -1.3485 0.4149 1.0535
H 2.9155 -1.7823 -2.0602
C 2.2366 -1.4035 -1.2960
H -2.2104 0.9439 0.6273
C -0.0702 0.8991 0.3491
C 0.5052 -0.9339 -3.4164
C -1.5601 1.8703 2.8694
H 2.8341 -1.0673 -0.4526
H -0.9242 -1.6542 1.4643
H 1.1408 1.0984 2.1276
P 1.2971 -0.0105 -2.0383
H -0.2055 -0.2883 -3.9308
C 1.1763 0.5922 1.1649
O -0.6652 -1.2010 -0.5366
H -0.7408 2.5142 2.5383
H -2.4184 -1.4191 0.5331
H -0.0110 -1.8224 -3.0542

Frequencies (harmonic, cm-1): 64, 71, 94, 109, 156, 182, 190, 201, 223, 235, 250, 270, 272, 284, 350, 386, 449, 561, 650, 680, 694, 725, 761, 823, 842, 886, 904, 931, 954, 976, 1002, 1027, 1048, 1062, 1117, 1147, 1164, 1177, 1189, 1212, 1253, 1269, 1306, 1310, 1318, 1332, 1343, 1355, 1385, 1411, 1428, 1464, 1473, 1478, 1482, 1488, 1500, 1504, 1508, 1519, 1532, 2946, 2986, 3001, 3034, 3041, 3044, 3045, 3058, 3072, 3095, 3121, 3125, 3126, 3127, 3128, 3142, 3148
Zero-point energy: 153.3 kcal/mol
Entropy at 298.15 K (vibrations below 60 cm^-1 counted as 60): 476.7 J/(mol K)
Rotational constants (GHz): 2.062, 0.542, 0.506

CO[C@@H]1CO[C@H](P(C)C)[C@H]1C, C8H17O2P:

28
CO[C@@H]1CO[C@H](P(C)C)[C@H]1C
H -0.5375 -3.2269 0.7489
H 3.5642 1.8217 0.0715
C 0.9018 -1.9181 -1.4048
O 1.6281 1.2900 -0.1090
H 1.3878 -2.0301 -0.4370
C -1.9116 1.7910 -0.7000
H -0.9760 -4.1911 -0.6797
H 0.9854 0.4868 2.3199
H 2.7533 1.5593 1.6245
C -0.6833 0.9084 -0.5462
H -2.3778 1.9776 0.2692
H 1.1496 -2.7657 -2.0430
C 2.6342 1.9607 0.6148
H -2.6512 1.3064 -1.3373
C -1.1853 -3.2768 -0.1252
C 0.3398 1.4599 0.4520
H 1.2748 -1.0124 -1.8804
H -0.7303 0.9569 2.2573
H -0.1763 0.8173 -1.5071
H -2.0781 -0.4638 0.3867
C 0.1169 0.5767 1.6719
P -0.9224 -1.8331 -1.2283
H 2.4156 3.0309 0.6876
C -1.0393 -0.4836 0.0273
O -0.1752 -0.7033 1.1424
H 0.1726 2.5208 0.6728
H -2.2252 -3.3105 0.1981
H -1.6546 2.7510 -1.1468

Frequencies (harmonic, cm-1): 28, 61, 96, 134, 148, 167, 191, 200, 214, 231, 252, 264, 280, 303, 349, 414, 456, 494, 621, 690, 730, 760, 768, 836, 875, 889, 909, 922, 961, 973, 979, 999, 1058, 1081, 1113, 1128, 1157, 1163, 1186, 1225, 1240, 1276, 1292, 1313, 1316, 1327, 1336, 1372, 1375, 1405, 1415, 1462, 1470, 1475, 1481, 1483, 1496, 1503, 1508, 1511, 1517, 2964, 2982, 2997, 3008, 3028, 3035, 3039, 3057, 3070, 3104, 3116, 3119, 3124, 3129, 3130, 3136, 3141
Zero-point energy: 153.0 kcal/mol
Entropy at 298.15 K (vibrations below 60 cm^-1 counted as 60): 477.6 J/(mol K)
Rotational constants (GHz): 1.416, 0.662, 0.589

O=C(Nc1cnc2ncnnc2n1)c1cnnnc1, C9H5N9O:

24
O=C(Nc1cnc2ncnnc2n1)c1cnnnc1
C -0.4963 0.5059 -0.1145
H 2.7714 -2.9879 -1.9170
N 0.4509 -0.4747 0.1722
C 1.9644 -2.3448 -0.0262
C -3.3688 4.1831 0.2057
N 3.7343 -3.9025 -0.3453
N 3.8350 -4.0599 0.9676
N -3.2241 3.3594 -0.8066
C -2.3176 2.3895 -0.6036
C -1.6168 2.3194 0.6107
H -4.0819 4.9886 0.1084
H -1.0149 -0.1721 -2.1300
C 2.8184 -3.0722 -0.8407
N -2.7140 4.1492 1.4000
N -1.8337 3.2150 1.6062
C 2.1165 -2.5774 1.3275
N -2.1035 1.4833 -1.6000
N -0.6912 1.3579 0.8524
H 1.4964 -2.1171 2.0862
H 0.8486 -0.3674 1.0925
O 0.6448 -1.5751 -1.8233
N 3.0370 -3.4227 1.8028
C -1.2137 0.5612 -1.3647
C 0.9586 -1.4388 -0.6604

Frequencies (harmonic, cm-1): 22, 33, 51, 74, 113, 153, 174, 194, 241, 298, 316, 358, 367, 419, 454, 504, 506, 555, 560, 572, 618, 630, 670, 717, 723, 749, 776, 782, 816, 857, 902, 935, 953, 964, 966, 981, 989, 993, 1045, 1067, 1089, 1148, 1157, 1191, 1224, 1293, 1313, 1338, 1375, 1392, 1402, 1417, 1439, 1507, 1536, 1556, 1570, 1597, 1618, 1636, 1763, 3176, 3212, 3216, 3237, 3600
Zero-point energy: 98.8 kcal/mol
Entropy at 298.15 K (vibrations below 60 cm^-1 counted as 60): 500.3 J/(mol K)
Rotational constants (GHz): 1.455, 0.153, 0.140